# Enthalpies of homolysis (computed, gas phase, 298.15 K, some bonds left out, ±1.9 kJ/mol)

## CCNC[N+](=O)[O-]

bond: radicals formed, enthalpy of homolysis (kJ/mol)
C-N: [CH2]NCC + O=[N+][O-], 245.0
C-H: CCN[CH][N+](=O)[O-] + [H], 350.9
C-C: [CH3] + [CH2]NC[N+](=O)[O-], 356.4
C-N: [CH2]C + [NH]C[N+](=O)[O-], 360.3
C-N: CC[NH] + [CH2][N+](=O)[O-], 367.8
C-H: C[CH]NC[N+](=O)[O-] + [H], 392.7
N-H: CC[N]C[N+](=O)[O-] + [H], 424.7
C-H: [CH2]CNC[N+](=O)[O-] + [H], 426.9

## CN(C)CNCBr

C-Br: [CH2]NCN(C)C + [Br], 287.5
C-N: C[N]C + [CH2]NCBr, 318.6
C-N: [CH3] + C[N]CNCBr, 332.6
C-N: [CH2]N(C)C + [NH]CBr, 343.7
C-N: CN(C)C[NH] + [CH2]Br, 369.5
C-H: CN(C)[CH]NCBr + [H], 384.5
C-H: [CH2]N(C)CNCBr + [H], 387.9
C-H: CN(C)CN[CH]Br + [H], 405.8
N-H: CN(C)C[N]CBr + [H], 418.7

## CN(C)CNCC(=O)O

C-N: C[N]C + [CH2]NCC(=O)O, 318.5
C-N: [CH2]N(C)C + [NH]CC(=O)O, 329.3
C-N: [CH3] + C[N]CNCC(=O)O, 333.6
C-H: CN(C)CN[CH]C(=O)O + [H], 336.3
C-N: CN(C)C[NH] + [CH2]C(=O)O, 336.7
C-C: [CH2]NCN(C)C + O=[C]O, 361.8
C-H: CN(C)[CH]NCC(=O)O + [H], 389.8
C-H: [CH2]N(C)CNCC(=O)O + [H], 395.4
N-H: CN(C)C[N]CC(=O)O + [H], 404.9
C-O: CN(C)CNC[C]=O + [OH], 456.8

## CN(C)CNCC1CC1

C-N: C[N]C + [CH2]NCC1CC1, 310.7
C-N: [CH2]N(C)C + [NH]CC1CC1, 322.4
C-N: [CH3] + C[N]CNCC1CC1, 326.6
C-N: CN(C)C[NH] + [CH2]C1CC1, 337.2
C-H: CN(C)CN[CH]C1CC1 + [H], 382.4
C-C: [CH2]NCN(C)C + [CH]1CC1, 382.7
C-H: CN(C)[CH]NCC1CC1 + [H], 384.9
C-H: [CH2]N(C)CNCC1CC1 + [H], 388.1
N-H: CN(C)C[N]CC1CC1 + [H], 398.4
C-H: CN(C)CNC[C]1CC1 + [H], 446.9
C-H: CN(C)CNCC1[CH]C1 + [H], 455.5

## CN(C)CNCC=O

C-H: CN(C)CN[CH]C=O + [H], 309.3
C-N: C[N]C + [CH2]NCC=O, 314.6
C-C: [CH2]NCN(C)C + [CH]=O, 321.7
C-N: CN(C)C[NH] + [CH2]C=O, 321.9
C-N: [CH2]N(C)C + [NH]CC=O, 326.9
C-N: [CH3] + C[N]CNCC=O, 334.9
C-H: CN(C)CNC[C]=O + [H], 371.4
C-H: [CH2]N(C)CNCC=O + [H], 386.9
C-H: CN(C)[CH]NCC=O + [H], 387.0
N-H: CN(C)C[N]CC=O + [H], 409.8

## CN(C)CNCCN

C-N: C[N]C + [CH2]NCCN, 310.4
C-C: [CH2]NCN(C)C + [CH2]N, 318.9
C-N: [CH2]N(C)C + [NH]CCN, 322.5
C-N: [CH3] + C[N]CNCCN, 328.6
C-N: CN(C)C[NH] + [CH2]CN, 354.1
C-N: [CH2]CNCN(C)C + [NH2], 363.7
C-H: CN(C)CN[CH]CN + [H], 381.4
C-H: CN(C)CNC[CH]N + [H], 384.8
C-H: CN(C)[CH]NCCN + [H], 385.0
C-H: [CH2]N(C)CNCCN + [H], 388.9
N-H: CN(C)C[N]CCN + [H], 395.7
N-H: CN(C)CNCC[NH] + [H], 416.6

## CN(C)CNCF

C-N: C[N]C + [CH2]NCF, 319.6
C-N: [CH3] + C[N]CNCF, 334.4
C-N: [CH2]N(C)C + [NH]CF, 335.8
C-N: CN(C)C[NH] + [CH2]F, 386.2
C-H: CN(C)[CH]NCF + [H], 388.6
C-H: [CH2]N(C)CNCF + [H], 392.8
C-H: CN(C)CN[CH]F + [H], 416.3
N-H: CN(C)C[N]CF + [H], 417.2
C-F: [CH2]NCN(C)C + [F], 470.5

## CN(C)CNCN

C-N: C[N]C + [CH2]NCN, 315.3
C-N: [CH2]N(C)C + [NH]CN, 322.5
C-N: [CH3] + C[N]CNCN, 330.6
C-N: CN(C)C[NH] + [CH2]N, 331.8
C-N: [CH2]NCN(C)C + [NH2], 341.9
C-H: CN(C)CN[CH]N + [H], 383.9
C-H: CN(C)[CH]NCN + [H], 386.7
C-H: [CH2]N(C)CNCN + [H], 388.6
N-H: CN(C)C[N]CN + [H], 399.0
N-H: CN(C)CNC[NH] + [H], 423.7